## Reaction enthalpies from bond strengths, computed (gas phase, 298.15 K, bond dissociation enthalpies in kJ/mol, ±2 kJ/mol)

OB(O)C1(Cl)CCC1 + C → CCl + OB(O)C1CCC1: ΔH 46.9 kJ/mol
  broken: Cl-C in OB(O)C1(Cl)CCC1 340.7, C-H in C 438.0
  formed: Cl-C in CCl 349.7, C-H in OB(O)C1CCC1 382.1